# Reaction enthalpies from bond strengths, calculated (isolated molecules, 298.15 K, bond dissociation enthalpies in kJ/mol, machine-learned potential, ±2 kJ/mol)

O=C(O)c1cc2ccccc2[nH]1 + CCl (chloromethane) -> C (methane) + O=C(O)c1cc2ccc(Cl)cc2[nH]1
Broken: H-C in O=C(O)c1cc2ccccc2[nH]1 473, C-Cl in CCl (chloromethane) 350
Formed: H-C in C (methane) 438, C-Cl in O=C(O)c1cc2ccc(Cl)cc2[nH]1 411
ΔH = 823 - 849 = -26 kJ/mol